# Electron affinities of radicals (computed, gas phase, 298.15 K, ±2 kJ/mol)

| radical | anion | electron affinity (kJ/mol) |
| --- | --- | --- |
| C=CN1CCC(C[NH])CC1 | C=CN1CCC(C[NH-])CC1 | 89 |
| C[C](C#N)C(C)(C)C | C[C-](C#N)C(C)(C)C | 119 |
| c1cc2c(nn1)CC1[N]CCCC1C2 | c1cc2c(nn1)CC1[N-]CCCC1C2 | 125 |
| O=C(O)[C]1C2C1C2c1ccc([N+](=O)[O-])cc1 | O=C(O)[C-]1C2C(c3ccc([N+](=O)[O-])cc3)C12 | 189 |
| COC(=O)C1CCCC(C(=O)O)[N]1 | COC(=O)C1CCCC(C(=O)O)[N-]1 | 211 |
| CC(=O)NC(O)=CC(=O)[CH]S | CC(=O)NC(O)=CC(=O)[CH-]S | 211 |
| CC(=O)C(=O)[CH]c1ccco1 | CC(=O)C(=O)[CH-]c1ccco1 | 223 |
| [CH2]C(=O)Oc1ccc2ccc(CC)nc2c1 | [CH2-]C(=O)Oc1ccc2ccc(CC)nc2c1 | 224 |
| [CH2]C(=O)C(=O)Cc1ccco1 | [CH2-]C(=O)C(=O)Cc1ccco1 | 238 |
| ClC1=CC=C(c2ccccc2)[N]1 | Clc1ccc(-c2ccccc2)[n-]1 | 244 |
| CC(=O)NC(O)=CC(=O)C[S] | CC(=O)NC(O)=CC(=O)C[S-] | 251 |
| CC(=O)NC([O])=CC(=O)CS | CC(=O)NC([O-])=CC(=O)CS | 339 |
| CC(=O)[N]C(O)=CC(=O)CS | CC(=O)[N-]C(O)=CC(=O)CS | 343 |
| COC(=O)C1CCCC(C([O])=O)N1 | COC(=O)C1CCCC(C(=O)[O-])N1 | 352 |
| [O]C(=O)C1C2C(c3ccc([N+](=O)[O-])cc3)C12 | O=C([O-])C1C2C(c3ccc([N+](=O)[O-])cc3)C12 | 376 |